Calculated heats of reaction (gas phase, 298.15 K, from a machine-learned potential, ±3 kJ/mol):

reaction	type	reaction enthalpy (kJ/mol)	Gibbs energy of reaction (kJ/mol)
CC1CCCC(C(C)(C)C)O1 + methane, C -> ethane, CC + CC1CCCC(C(C)C)O1	exchange of groups with methane	19	13
CS(=O)c1cccc(C=Cc2ccncc2)c1 + hydrogen chloride, Cl -> CS(=O)c1cccc(CC(Cl)c2ccncc2)c1	addition of hydrogen chloride to the C=C bond	-42	6
CC(=O)OCNC(=O)CC(=O)O + methylamine, CN -> CNC(=O)CC(=O)NCOC(C)=O + water, O	condensation of the acid with methylamine	-37	-35
COC(=S)CS(C)(=O)=O + methane, C -> CCS(C)(=O)=O + COC=S	exchange of groups with methane	24	14
CC(C)C1C(C)C1F + hydrogen, [H][H] -> CCC(CF)C(C)C	opening of the three-membered ring with hydrogen	-140	-105
CSc1ccc(F)nn1 + chlorine, ClCl -> Fc1ccc(SCCl)nn1 + hydrogen chloride, Cl	chlorination of a saturated carbon	-104	-101